Relaxed molecules: computed positions (Å); atoms in no particular order

atom  x (Å)  y (Å)  z (Å)
C1    -0.47  3.02   -1.13
H2    0.17   3.67   -1.70
H3    -1.67  -1.05  1.23
H4    0.75   1.25   -1.64
H5    1.58   -1.94  -0.77
C6    0.08   2.40   0.12
O7    -0.48  -1.68  -1.44
C8    -0.14  1.55   -1.10
C9    1.66   -1.99  1.17
H10   1.10   2.63   0.40
C11   -0.64  -0.99  0.84
H12   -2.08  0.89   -0.49
H13   -0.08  -2.49  2.28
C14   -0.77  -0.80  -0.65
H15   2.18   -2.92  1.40
H16   -0.60  2.27   0.95
H17   -0.21  -0.08  1.27
C18   0.16   -2.21  1.25
O19   2.08   -1.48  -0.09
H20   -0.13  -3.06  0.62
H21   1.97   -1.24  1.90
H22   -1.65  0.42   -2.14
C23   -1.27  0.54   -1.13
H24   -1.52  3.29   -1.14

Bonds of each atom but hydrogen, with their lengths:
C1: H2 1.08, C6 1.50, C8 1.51, H24 1.08
C6: C1 1.50, C8 1.50, H10 1.08, H16 1.08
O7: C14 1.22
C8: C1 1.51, H4 1.08, C6 1.50, C23 1.52
C9: H15 1.09, C18 1.52, O19 1.42, H21 1.09
C11: H3 1.10, C14 1.51, H17 1.09, C18 1.52
C14: O7 1.22, C11 1.51, C23 1.51
C18: C9 1.52, C11 1.52, H13 1.09, H20 1.10
O19: H5 0.96, C9 1.42
C23: C8 1.52, H12 1.09, C14 1.51, H22 1.09

Double bond: O7=C14

SMILES: O=C(CCCO)CC1CC1

Atoms in the order of the SMILES: O7, C14, C11, C18, C9, O19, C23, C8, C6, C1

atom  x (Å)  y (Å)  z (Å)
C1    0.95   -1.17  0.46
O2    -1.20  -0.76  1.25
Br3   -0.28  0.35   -2.16
H4    0.51   1.49   -0.10
C5    -0.30  -0.39  0.54
N6    1.95   -1.75  0.42
H7    -1.28  1.38   -0.11
C8    -0.35  0.86   -0.29

Bonds of each atom but hydrogen, with their lengths:
C1: C5 1.48, N6 1.16
O2: C5 1.20
Br3: C8 1.94
C5: C1 1.48, O2 1.20, C8 1.50
N6: C1 1.16
C8: Br3 1.94, H4 1.08, C5 1.50, H7 1.08

Double bond: O2=C5
Triple bond: C1#N6

SMILES: N#CC(=O)CBr

Atoms in the order of the SMILES: N6, C1, C5, O2, C8, Br3

atom  x (Å)  y (Å)  z (Å)
O1    1.79   -0.18  -1.20
C2    0.72   -0.68  -1.99
H3    -0.53  -0.27  3.53
C4    -0.94  -0.76  2.65
H5    -2.01  -0.85  2.78
O6    -0.50  2.52   -0.94
H7    -0.51  -1.76  2.59
C8    -0.63  0.00   1.45
H9    1.21   1.43   -2.49
H10   -0.02  -1.25  -1.44
H11   0.99   -1.04  -2.97
C12   -0.37  0.66   0.47
C13   -0.06  1.42   -0.72
C14   0.85   0.76   -1.72

Bonds of each atom but hydrogen, with their lengths:
O1: C2 1.42, C14 1.43
C2: O1 1.42, H10 1.08, H11 1.08, C14 1.47
C4: H3 1.09, H5 1.08, H7 1.09, C8 1.45
O6: C13 1.20
C8: C4 1.45, C12 1.21
C12: C8 1.21, C13 1.45
C13: O6 1.20, C12 1.45, C14 1.50
C14: O1 1.43, C2 1.47, H9 1.08, C13 1.50

Double bond: O6=C13
Triple bond: C8#C12

SMILES: CC#CC(=O)[C@@H]1CO1

Atoms in the order of the SMILES: C4, C8, C12, C13, O6, C14, C2, O1

atom  x (Å)  y (Å)  z (Å)
H1    -2.01  -1.81  -0.52
H2    0.69   -0.38  -2.31
C3    -1.05  -3.49  0.55
C4    0.06   -1.60  -0.65
O5    2.06   0.83   0.08
H6    1.99   3.49   -0.70
H7    0.89   0.92   2.31
H8    -0.81  1.35   2.69
H9    0.35   3.89   -0.13
H10   0.80   4.21   -1.82
P11   0.70   1.03   -0.43
O12   -0.38  1.30   0.71
C13   -1.05  -2.23  -0.25
H14   -1.57  -3.35  1.50
H15   -1.58  -4.29  0.02
O16   0.47   2.26   -1.40
H17   1.03   -2.00  -0.38
H18   -0.96  -0.05  -1.74
C19   0.05   -0.31  -1.42
C20   -0.15  0.79   2.03
H21   -0.04  -3.83  0.75
C22   0.94   3.54   -0.97
H23   -0.42  -0.27  2.06

Bonds of each atom but hydrogen, with their lengths:
C3: C13 1.49, H14 1.09, H15 1.10, H21 1.08
C4: C13 1.34, H17 1.08, C19 1.50
O5: P11 1.47
P11: O5 1.47, O12 1.59, O16 1.58, C19 1.79
O12: P11 1.59, C20 1.43
C13: H1 1.08, C3 1.49, C4 1.34
O16: P11 1.58, C22 1.43
C19: H2 1.10, C4 1.50, P11 1.79, H18 1.09
C20: H7 1.08, H8 1.09, O12 1.43, H23 1.09
C22: H6 1.09, H9 1.08, H10 1.09, O16 1.43

Double bonds: C4=C13, O5=P11

SMILES: C/C=C/CP(=O)(OC)OC

Atoms in the order of the SMILES: C3, C13, C4, C19, P11, O5, O16, C22, O12, C20